**Reaction enthalpies from bond strengths, computed (gas phase, 298.15 K, bond dissociation enthalpies in kJ/mol, machine-learned potential, ±2 kJ/mol)**

Clc1cc(Br)c(Cl)nn1 + Cl (hydrogen chloride) → Clc1cc(Cl)c(Cl)nn1 + Br (hydrogen bromide)
Broken: C-Br in Clc1cc(Br)c(Cl)nn1 331.7, Cl-H in Cl (hydrogen chloride) 431.1
Formed: C-Cl in Clc1cc(Cl)c(Cl)nn1 393.5, Br-H in Br (hydrogen bromide) 364.7
ΔH = 762.8 - 758.2 = 4.6 kJ/mol